# Computed geometry (gas phase, Å, at the energy minimum)

## CC(=O)N[C@H]1CC[C@H](NN)CC1, C8H17N3O

Rotational constants (GHz): 2.638, 0.387, 0.360

29
C8H17N3O
C 0.699 0.503 -1.840
H -0.420 2.738 3.830
H 1.083 2.157 -0.503
H -1.533 -0.372 0.457
N 0.161 -1.459 -3.151
H 0.266 -0.830 -3.936
C 0.012 1.805 4.186
H -1.266 -0.324 -2.077
C -0.230 -0.695 -1.973
H 1.726 0.133 -1.784
C 0.381 1.328 -0.598
C -0.159 -1.553 -0.718
N -0.784 -2.445 -3.558
H -0.834 -2.405 -0.801
H -0.735 1.265 4.763
H 0.850 2.020 4.844
H -1.728 -2.159 -3.305
H -0.582 -3.293 -3.047
H 0.631 1.130 -2.732
N 0.110 1.272 1.818
H 0.856 -1.951 -0.636
H 1.446 0.095 0.801
C 0.429 0.466 0.654
C 0.493 0.910 3.070
C -0.502 -0.736 0.522
H -0.622 1.760 -0.694
O 1.177 -0.076 3.281
H -0.504 2.059 1.707
H -0.424 -1.345 1.422

## CC(=O)N[C@@H]1CC[C@@](O)(C(=O)N[C@@H]2CCSC[C@H](Br)C2)SC1, C14H23BrN2O3S2

Rotational constants (GHz): 0.323, 0.073, 0.062

45
C14H23BrN2O3S2
H 0.853 -1.972 1.369
O 1.982 0.303 2.000
H 0.839 -0.056 -6.871
C 0.914 0.140 1.119
C 0.158 -1.138 1.483
H 0.124 1.570 3.520
Br -1.621 -1.072 -5.863
O 2.691 0.121 -0.473
C 0.118 -0.777 -4.989
H -3.008 -1.791 6.756
S 2.666 0.168 -5.428
H 0.810 1.968 -3.557
H -4.291 -0.627 6.459
H -0.891 0.421 -3.532
H -2.673 -0.057 6.920
C -0.744 1.400 2.880
C -2.883 -0.802 4.883
C 1.037 -0.000 -2.704
H 1.827 -0.749 -2.781
H -0.661 -1.262 -3.077
H -1.471 2.191 3.057
H -1.307 0.450 5.236
H 3.050 2.300 -4.391
H 3.672 0.935 -3.464
N 0.594 0.006 -1.314
C 1.478 0.089 -0.307
H -0.867 -2.040 3.141
C -0.367 -1.099 2.912
H -0.384 0.114 -1.101
H -0.667 -1.288 0.785
H 1.916 1.898 -2.201
C 1.603 1.370 -3.102
N -1.855 0.013 4.516
H -2.227 -0.104 2.505
H 2.761 0.419 1.431
H 0.609 -1.745 -5.046
S -0.221 1.583 1.163
C 2.812 1.304 -4.021
O -3.494 -1.479 4.074
H 0.473 -0.987 3.601
C -0.174 -0.405 -3.545
C -1.360 0.036 3.151
C -3.224 -0.804 6.352
C 0.901 0.224 -5.821
H 0.504 1.233 -5.726

## CC(=O)N[C@@H]1CC[C@@](O)(C(=O)N[C@H]2CCSC[C@@H](Br)C2)SC1, C14H23BrN2O3S2

Rotational constants (GHz): 0.374, 0.079, 0.070

45
C14H23BrN2O3S2
H 0.825 4.383 0.775
H 0.318 -4.801 -1.127
Br -0.028 4.760 3.062
C 0.666 0.581 -0.146
S -1.164 5.548 -1.241
C -0.201 4.421 1.134
H 2.625 -6.048 2.422
O 1.640 1.255 0.169
H 2.312 -3.049 -1.585
C -2.444 4.271 -1.307
H -0.343 2.361 1.598
H 1.928 -3.299 0.796
N 1.364 -4.067 0.465
H -1.903 3.097 1.264
H 0.994 -3.279 -2.717
H 2.426 -0.398 0.649
C -0.730 2.541 -0.499
C -0.858 3.062 0.945
H -1.438 -3.049 -1.166
C 1.965 -5.189 2.530
H -2.750 2.167 -1.129
C 0.861 -1.449 -1.624
S -0.636 -1.694 0.670
H -3.056 4.494 -2.179
C -0.928 5.618 0.551
H -1.904 5.736 1.025
H 0.162 2.988 -0.938
H 1.604 -0.853 -2.158
H -1.645 2.608 -2.423
C 0.522 -3.825 -0.688
O 0.223 -5.924 1.063
H -3.075 4.410 -0.430
H 1.331 -5.361 3.396
O 2.013 -1.261 0.470
C -0.825 -3.228 -0.283
C 1.237 -2.931 -1.712
H -1.300 0.473 -0.543
N -0.512 1.102 -0.519
C -1.927 2.838 -1.395
H 2.566 -4.296 2.686
H -1.351 -3.916 0.376
H -0.105 -1.269 -2.097
H -0.354 6.523 0.738
C 1.092 -5.100 1.303
C 0.804 -0.951 -0.180

## CC(=O)N[C@@H]1CC[C@@H](OC(=O)[C@H]2CCCNC2)CCN1, C14H25N3O3

Rotational constants (GHz): 0.720, 0.156, 0.148

45
C14H25N3O3
H 1.798 2.980 -0.901
O -1.085 -1.488 0.813
H -0.818 -3.149 2.561
H 0.913 -3.778 4.010
H 0.244 0.913 -2.493
C 2.004 -3.100 0.800
C 0.816 1.186 -1.606
C 0.491 1.206 0.936
H -2.286 3.078 -0.825
N -0.363 3.587 0.446
H -3.802 2.151 -2.275
H 2.613 -2.334 0.325
C 0.951 2.705 -1.535
H 0.355 0.471 1.732
H 2.925 -2.946 2.749
H -3.341 2.009 -3.987
C -0.041 -1.746 0.259
H 1.529 1.545 0.973
H -3.806 3.574 -3.330
C -3.294 2.639 -3.104
C 0.596 -3.117 0.189
H 1.532 -1.897 2.528
N -0.316 -4.002 2.351
H 2.470 -4.067 0.593
H -1.495 1.957 1.090
C -0.271 -4.156 0.903
C -0.484 2.351 1.216
H -0.126 4.527 -1.354
N -1.527 2.985 -1.480
H 1.475 -4.934 2.813
C 1.927 -2.895 2.309
H -0.891 0.456 -0.499
H 1.171 3.064 -2.538
H 1.815 0.766 -1.733
C -0.250 3.498 -1.003
O -1.025 3.134 -3.684
C 0.190 0.523 -0.389
C -1.846 2.943 -2.804
H -1.290 -4.125 0.522
H -0.402 2.643 2.262
C 1.017 -3.948 2.939
H 0.415 4.131 0.789
O 0.703 -0.832 -0.382
H 0.137 -5.146 0.681
H 0.675 -3.365 -0.873

## CC(=O)N[C@@H]1CC[C@H](OC(=O)[C@@H]2CCCNC2)CCN1, C14H25N3O3

Rotational constants (GHz): 0.639, 0.152, 0.138

45
C14H25N3O3
C -0.878 -2.187 2.377
C -0.448 2.873 -2.124
H 1.441 3.719 -2.668
C 1.972 -4.570 3.169
H 0.741 -2.416 3.684
H 0.005 -0.652 -0.641
H 1.475 2.819 -1.139
H -0.818 0.711 -3.923
O -1.881 0.990 -1.613
H -0.480 -2.753 0.372
H 2.504 -3.814 3.742
H -0.723 3.754 -4.046
H -1.653 -2.941 2.538
H -0.289 0.531 4.242
C -0.836 0.647 0.812
C -0.093 -0.629 0.444
C -0.590 1.156 2.226
C -0.865 -1.871 0.879
N 0.400 -2.755 2.801
H -2.135 -0.842 3.260
C 0.761 -4.023 2.452
H 1.492 0.726 -4.718
H -1.904 -1.757 0.557
H 2.640 -5.007 2.433
C 1.095 1.616 -4.232
C -1.008 1.750 -1.275
N 1.486 1.594 -2.825
H 0.264 1.836 2.198
H -0.723 1.706 -5.375
H -1.898 0.480 0.641
H 0.731 -0.295 3.092
O 0.159 -4.673 1.616
H -2.086 2.765 -3.527
O -0.429 1.726 -0.061
H 2.485 1.473 -2.743
C -0.284 0.070 3.253
C -0.422 1.641 -4.328
H -1.449 1.747 2.548
C 1.078 2.818 -2.151
H 1.507 2.497 -4.751
C -0.999 2.820 -3.548
H -0.752 3.805 -1.639
H 1.647 -5.365 3.838
H 0.920 -0.622 0.852
N -1.159 -1.098 3.299

## CC(=O)N[C@@H]1CC[C@@H](P(C)C)SC[C@@H]1N(CCO)C(=O)O, C13H25N2O4PS

Rotational constants (GHz): 0.430, 0.157, 0.135

46
C13H25N2O4PS
H 2.007 2.065 -2.558
H -2.570 -5.129 2.786
C -1.365 -1.625 0.820
H -2.863 -3.912 1.532
O 0.015 2.360 1.796
H -2.595 2.230 -3.365
O 1.156 4.094 0.948
H -2.147 0.146 -0.052
C -2.348 -4.109 2.471
H 3.103 3.446 -2.437
C 2.713 2.496 -0.559
H -0.398 3.117 2.227
H -1.300 -2.202 -0.106
H -1.400 1.589 -4.482
H -0.928 2.840 -3.304
S 1.378 -1.970 1.356
C -0.260 -4.794 0.740
H -0.480 -5.852 0.882
C -1.239 0.844 -2.504
H 3.482 1.727 -0.637
C -1.546 1.960 -3.471
H -1.192 0.462 1.382
H 2.618 0.000 1.744
H -0.472 -1.596 2.778
C -0.365 -2.152 1.840
N -0.426 1.176 -1.468
C 0.952 2.891 0.986
C 1.580 -0.178 1.462
H 0.101 -0.745 -1.037
H 3.136 3.346 -0.027
H -2.367 -1.785 1.224
C -1.239 -0.139 0.477
C 2.272 2.929 -1.949
C -0.073 0.177 -0.478
N 1.613 1.974 0.247
H 1.182 4.314 -1.121
H -2.729 -3.436 3.239
O 1.116 3.748 -1.901
H -0.896 -4.407 -0.056
H -0.075 2.121 -1.411
P -0.520 -3.944 2.349
O -1.696 -0.283 -2.635
C 1.298 0.536 0.145
H 0.783 -4.706 0.439
H 0.949 0.200 2.263
H 2.035 0.177 -0.574